Computed enthalpies of homolysis (isolated molecules, 298.15 K, ±1.9 kJ/mol)

**CCCCCCN(C)C**

{"bond": "C-N", "radicals_formed": "CCCCCC[N]C + methyl radical, [CH3]", "enthalpy_of_homolysis_kj_per_mol": 328}
{"bond": "C-N", "radicals_formed": "[CH2]CCCCC + C[N]C", "enthalpy_of_homolysis_kj_per_mol": 331}
{"bond": "C-C", "radicals_formed": "[CH2]CCCC + [CH2]N(C)C", "enthalpy_of_homolysis_kj_per_mol": 337}
{"bond": "C-C", "radicals_formed": "ethyl radical, [CH2]C + [CH2]CCCN(C)C", "enthalpy_of_homolysis_kj_per_mol": 369}
{"bond": "C-C", "radicals_formed": "[CH2]CCC + [CH2]CN(C)C", "enthalpy_of_homolysis_kj_per_mol": 370}
{"bond": "C-C", "radicals_formed": "[CH2]CC + [CH2]CCN(C)C", "enthalpy_of_homolysis_kj_per_mol": 371}
{"bond": "C-C", "radicals_formed": "methyl radical, [CH3] + [CH2]CCCCN(C)C", "enthalpy_of_homolysis_kj_per_mol": 374}
{"bond": "C-H", "radicals_formed": "CCCCC[CH]N(C)C + hydrogen atom, [H]", "enthalpy_of_homolysis_kj_per_mol": 385}
{"bond": "C-H", "radicals_formed": "[CH2]N(C)CCCCCC + hydrogen atom, [H]", "enthalpy_of_homolysis_kj_per_mol": 387}
{"bond": "C-H", "radicals_formed": "CCCC[CH]CN(C)C + hydrogen atom, [H]", "enthalpy_of_homolysis_kj_per_mol": 412}
{"bond": "C-H", "radicals_formed": "C[CH]CCCCN(C)C + hydrogen atom, [H]", "enthalpy_of_homolysis_kj_per_mol": 413}
{"bond": "C-H", "radicals_formed": "CC[CH]CCCN(C)C + hydrogen atom, [H]", "enthalpy_of_homolysis_kj_per_mol": 414}
{"bond": "C-H", "radicals_formed": "CCC[CH]CCN(C)C + hydrogen atom, [H]", "enthalpy_of_homolysis_kj_per_mol": 414}
{"bond": "C-H", "radicals_formed": "[CH2]CCCCCN(C)C + hydrogen atom, [H]", "enthalpy_of_homolysis_kj_per_mol": 424}

**C1CC2CSCC2C1**

{"bond": "C-H", "radicals_formed": "[CH]1SCC2CCCC12 + hydrogen atom, [H]", "enthalpy_of_homolysis_kj_per_mol": 387}
{"bond": "C-H", "radicals_formed": "C1C[C]2CSCC2C1 + hydrogen atom, [H]", "enthalpy_of_homolysis_kj_per_mol": 407}
{"bond": "C-H", "radicals_formed": "[CH]1CC2CSCC2C1 + hydrogen atom, [H]", "enthalpy_of_homolysis_kj_per_mol": 411}
{"bond": "C-H", "radicals_formed": "[CH]1CCC2CSCC12 + hydrogen atom, [H]", "enthalpy_of_homolysis_kj_per_mol": 413}

**CSC=CC[SiH3]**

{"bond": "C-S", "radicals_formed": "methyl radical, [CH3] + [SiH3]CC=C[S]", "enthalpy_of_homolysis_kj_per_mol": 273}
{"bond": "C-Si", "radicals_formed": "[CH2]C=CSC + [SiH3]", "enthalpy_of_homolysis_kj_per_mol": 292}
{"bond": "C-H", "radicals_formed": "CSC=C[CH][SiH3] + hydrogen atom, [H]", "enthalpy_of_homolysis_kj_per_mol": 346}
{"bond": "C-S", "radicals_formed": "C[S] + [CH]=CC[SiH3]", "enthalpy_of_homolysis_kj_per_mol": 361}
{"bond": "Si-H", "radicals_formed": "CSC=CC[SiH2] + hydrogen atom, [H]", "enthalpy_of_homolysis_kj_per_mol": 388}
{"bond": "C-H", "radicals_formed": "[CH2]SC=CC[SiH3] + hydrogen atom, [H]", "enthalpy_of_homolysis_kj_per_mol": 392}
{"bond": "C-C", "radicals_formed": "[CH]=CSC + [CH2][SiH3]", "enthalpy_of_homolysis_kj_per_mol": 420}
{"bond": "C-H", "radicals_formed": "CS[C]=CC[SiH3] + hydrogen atom, [H]", "enthalpy_of_homolysis_kj_per_mol": 435}
{"bond": "C-H", "radicals_formed": "CSC=[C]C[SiH3] + hydrogen atom, [H]", "enthalpy_of_homolysis_kj_per_mol": 451}